# Conformers of C=C(/C=C\N)C(C)=O, calculated (isolated molecules, atoms numbered as in the SMILES, hydrogens last, machine-learned potential, ±0.1 kcal/mol)

{"conformer": "1", "shape": "C1-C2-C3-C4 -167°; C3-C4-N5-H13 -163°; C1-C2-C6-C7 12°; hydrogen bond N5-H···O8 1.87 Å", "relative_energy_kcal_per_mol": 0.00}
{"conformer": "2", "shape": "C1-C2-C3-C4 -30°; C3-C4-N5-H13 -155°; C1-C2-C6-C7 4°", "relative_energy_kcal_per_mol": 0.38}
{"conformer": "3", "shape": "C1-C2-C3-C4 -36°; C3-C4-N5-H13 -19°; C1-C2-C6-C7 179°", "relative_energy_kcal_per_mol": 1.43}
{"conformer": "4", "shape": "C1-C2-C3-C4 141°; C3-C4-N5-H13 -160°; C1-C2-C6-C7 133°", "relative_energy_kcal_per_mol": 2.34}